Distorted molecules, computed positions (Å) and forces (kcal/mol/Å, ±0.2). Atoms in the order of the SMILES, hydrogens last

## CC(=O)O[C@H](CC(N)=O)[C@H]1CO1

Energy above the relaxed shape: 10.5 kcal/mol

{"atoms": ["C", "C", "O", "O", "C", "C", "C", "N", "O", "C", "C", "O", "H", "H", "H", "H", "H", "H", "H", "H", "H", "H", "H"],
 "positions": [[-0.286, 3.362, 0.948], [0.093, 2.068, 0.249], [0.704, 2.023, -0.826], [-0.378, 1.029, 0.919], [-0.06, -0.25, 0.368], [-0.89, -0.535, -0.848], [-0.09, -1.328, -1.836], [0.709, -0.56, -2.598], [-0.223, -2.556, -2.047], [-0.231, -1.301, 1.452], [0.561, -2.478, 1.434], [0.875, -1.465, 2.379], [-1.348, 3.456, 0.984], [0.194, 4.195, 0.388], [0.099, 3.33, 1.972], [1.009, -0.241, 0.117], [-1.78, -1.185, -0.569], [-1.261, 0.346, -1.281], [0.903, 0.448, -2.342], [1.35, -1.007, -3.15], [-1.203, -1.306, 1.933], [0.125, -3.421, 1.839], [1.255, -2.648, 0.633]],
 "forces": [[38.0, 1.2, -12.0], [9.9, 29.5, -33.9], [-20.5, -8.5, 41.0], [-0.1, -7.4, 5.8], [24.3, -12.0, 19.3], [-32.9, -61.3, 20.9], [-15.8, -45.0, -31.9], [-15.2, 71.5, 39.6], [7.6, 49.6, 20.0], [-11.0, 40.7, 2.5], [-3.4, -53.2, 7.2], [-8.7, 4.3, -10.9], [-15.3, 2.8, -0.7], [-12.5, -12.8, 11.2], [-2.9, 1.3, -4.1], [-4.2, 2.0, -0.7], [22.6, 19.3, -6.3], [-6.7, 27.1, -14.1], [-10.3, -42.4, -5.8], [39.0, -28.3, -37.3], [-0.7, -1.2, -0.5], [10.1, 20.2, -4.8], [8.5, 2.6, -4.7]]}

## CN(C)[C@H]1NC(=O)[C@@H]1[C@@H]1CO1

Energy above the relaxed shape: 12.5 kcal/mol

{"atoms": ["C", "N", "C", "C", "N", "C", "O", "C", "C", "C", "O", "H", "H", "H", "H", "H", "H", "H", "H", "H", "H", "H", "H"],
 "positions": [[-2.283, -1.408, 0.825], [-1.093, -0.614, 1.083], [-1.434, 0.566, 1.862], [-0.373, -0.343, -0.121], [-0.84, 0.773, -0.988], [0.378, 1.395, -1.035], [0.793, 2.332, -1.665], [0.982, 0.403, -0.025], [2.166, -0.377, -0.501], [3.092, 0.155, -1.499], [2.1, -0.818, -1.858], [-2.012, -2.313, 0.285], [-3.036, -0.861, 0.24], [-2.737, -1.695, 1.771], [-0.549, 1.162, 2.067], [-2.168, 1.204, 1.357], [-1.85, 0.244, 2.815], [-0.28, -1.273, -0.681], [-1.587, 0.829, -1.661], [1.175, 0.84, 0.953], [2.531, -1.132, 0.187], [4.313, -0.288, -1.523], [2.916, 1.145, -1.897]],
 "forces": [[-0.2, -0.4, 0.1], [0.4, 0.4, 0.1], [0.8, -0.5, 0.4], [-0.6, -0.2, -0.2], [0.0, -0.3, 0.2], [-0.2, -0.3, -0.2], [0.4, 0.1, 0.0], [-0.4, 0.6, 0.2], [3.2, -1.1, 2.0], [76.5, -35.5, -1.9], [4.5, 3.8, -0.7], [0.0, 0.2, 0.0], [-0.1, 0.1, 0.0], [0.1, 0.0, -0.2], [-0.2, -0.1, 0.0], [-0.4, 0.3, -0.2], [-0.1, 0.1, -0.2], [0.1, 0.0, 0.0], [0.1, 0.0, 0.0], [0.2, 0.1, 0.1], [-0.1, 0.0, 0.0], [-88.0, 33.3, 1.9], [4.1, -0.7, -1.4]]}

## N#CCC=C=CC(=O)O

Energy above the relaxed shape: 23.7 kcal/mol

{"atoms": ["N", "C", "C", "C", "C", "C", "C", "O", "O", "H", "H", "H", "H", "H"],
 "positions": [[-1.106, -1.295, -3.958], [-0.717, -0.674, -3.129], [-0.097, 0.174, -2.088], [-0.878, 0.075, -0.831], [-0.43, -0.212, 0.332], [0.05, -0.556, 1.476], [0.804, 0.415, 2.363], [0.805, 1.627, 2.034], [1.179, -0.003, 3.44], [-0.107, 1.184, -2.38], [0.881, -0.099, -1.881], [-1.924, 0.327, -0.876], [0.174, -1.571, 1.736], [1.549, 0.703, 3.949]],
 "forces": [[-57.5, -85.7, -110.7], [71.2, 93.4, 112.0], [-41.0, -21.7, -0.3], [-32.8, 11.1, -7.7], [9.8, -1.8, -0.4], [48.3, 7.1, 37.3], [-101.1, 125.0, -167.5], [16.7, -52.2, 17.6], [47.7, -84.9, 121.9], [0.0, 29.3, -16.6], [43.1, -15.9, -0.7], [-7.3, 2.1, -4.3], [-7.5, -26.3, 6.4], [10.4, 20.5, 12.8]]}